A distorted molecule: computed positions (Å) and forces (eV/Å, ±0.009); atoms in the order of the SMILES, hydrogens last

## COC/C=C/[C@@H]1C[C@@H]1P(C)C

Energy above the relaxed shape: 6.177 eV

28
positions, forces
C 3.381 -1.069 0.265 0.501 3.001 2.535
O 3.752 -0.472 -0.876 4.216 -2.552 -2.622
C 3.122 0.590 -1.359 -6.544 -2.863 4.475
C 1.597 0.196 -1.643 10.936 -5.388 -7.038
C 0.772 0.833 -1.073 -13.113 -0.750 -0.891
C -0.835 0.403 -1.424 2.435 1.780 -3.534
C -1.949 1.588 -1.349 3.955 -6.916 1.835
C -1.767 0.148 -0.432 -4.367 0.136 3.746
P -1.381 0.201 1.515 -0.895 5.148 -3.001
C -1.026 -1.433 1.717 -0.483 -1.055 3.265
C -3.091 0.387 2.142 -0.004 3.814 -2.994
H 4.028 -1.883 0.466 0.557 -0.706 0.181
H 3.541 -0.224 1.078 -0.816 -1.892 -0.634
H 2.388 -1.372 0.152 -1.813 -0.650 0.678
H 3.554 0.911 -2.137 3.302 2.287 -5.913
H 3.107 1.294 -0.599 -0.244 2.171 1.384
H 1.519 -0.599 -2.518 -0.338 1.696 2.078
H 0.711 1.434 -0.343 0.644 4.658 5.126
H -0.980 -0.239 -2.342 0.758 0.821 0.909
H -1.648 2.335 -0.787 1.163 3.715 2.323
H -2.787 1.580 -1.873 -3.141 -0.027 -2.428
H -2.673 -0.598 -0.589 2.022 1.374 -0.030
H -0.883 -1.460 2.818 -0.096 -0.640 -0.390
H -0.069 -1.510 1.329 1.557 -1.233 -1.248
H -1.871 -2.003 1.452 -0.293 -1.538 -0.709
H -3.144 0.360 3.157 -0.117 0.009 2.868
H -3.719 -0.285 1.723 -1.810 -2.976 -1.071
H -3.693 1.342 1.731 2.032 -1.422 1.101